Dissociation curves of C=COCCC and hydrogen bromide (Br), O···Br (computed, gas phase, molecules kept rigid in the shapes that they have in contact, zero with the same shapes far apart, ±0.1 kcal/mol)

| distance (Å) | interaction energy (kcal/mol) |
| --- | --- |
| 2.93 | -2.5 |
| 3.13 | -5.3 |
| 3.33 | -5.9 |
| 3.53 | -5.5 |
| 3.73 | -4.8 |
| 4.03 | -3.7 |
| 4.33 | -2.7 |
| 4.83 | -1.6 |
| 5.33 | -1.0 |
| 6.33 | -0.4 |
| 7.33 | -0.2 |
| 9.33 | -0.1 |